Computed geometry of COC/C=C/[C@@H]1C[C@H]1C(=O)OC, C9H14O3 (isolated molecules, Å, at the energy minimum)

26
COC/C=C/[C@@H]1C[C@H]1C(=O)OC C9H14O3
C -1.576 -0.106 -4.540
O -1.213 -0.268 -3.189
C -2.201 0.236 -2.327
C -1.801 0.051 -0.901
C -0.657 -0.504 -0.506
C -0.255 -0.680 0.908
C -0.804 0.163 2.002
C 0.623 0.383 1.553
C 1.692 -0.096 2.450
O 1.602 -1.046 3.191
O 2.803 0.652 2.339
C 3.884 0.228 3.174
H -1.710 0.952 -4.789
H -0.772 -0.516 -5.142
H -2.505 -0.639 -4.767
H -3.158 -0.273 -2.510
H -2.369 1.303 -2.530
H -2.523 0.398 -0.169
H 0.036 -0.859 -1.259
H 0.027 -1.684 1.199
H -0.927 -0.299 2.969
H -1.505 0.944 1.751
H 0.843 1.263 0.970
H 4.164 -0.796 2.939
H 4.701 0.908 2.961
H 3.599 0.285 4.221

Rotational constants (GHz): 2.343, 0.307, 0.285